## Heats of reaction, calculated (gas phase, 298.15 K, ±4 kJ/mol)

reaction: reaction enthalpy (kJ/mol), Gibbs energy of reaction (kJ/mol)
C[Si](C)(C)[SiH2]Cc1ccc(F)cc1 + O[N+](=O)[O-] (nitric acid) ⇌ C[Si](C)(C)[SiH2]Cc1ccc(F)cc1[N+](=O)[O-] + O (water): -112, -104
C[Si](C)(C)[SiH2]Cc1ccc(F)cc1 + ClCl (chlorine) ⇌ C[Si](C)(C)[SiH2]Cc1ccc(F)c(Cl)c1 + Cl (hydrogen chloride): -113, -110
C[Si](C)(C)[SiH2]Cc1ccc(F)cc1 + O[N+](=O)[O-] (nitric acid) ⇌ C[Si](C)(C)[SiH2]Cc1ccc(F)c([N+](=O)[O-])c1 + O (water): -100, -93
C[Si](C)(C)[SiH2]Cc1ccc(F)cc1 + C (methane) ⇌ C[SiH2][Si](C)(C)C + Cc1ccc(F)cc1: 14, -3
CS(=O)(=O)c1cnc(C(F)(F)F)nc1 + C (methane) ⇌ Cc1ncc(S(C)(=O)=O)cn1 + FC(F)F (fluoroform): -15, -25
CS(=O)(=O)c1cnc(C(F)(F)F)nc1 + ClCl (chlorine) ⇌ CS(=O)(=O)c1cnc(C(F)(F)F)nc1Cl + Cl (hydrogen chloride): -114, -110
CS(=O)(=O)c1cnc(C(F)(F)F)nc1 + ClCl (chlorine) ⇌ O=S(=O)(CCl)c1cnc(C(F)(F)F)nc1 + Cl (hydrogen chloride): -95, -91
CS(=O)(=O)c1cnc(C(F)(F)F)nc1 + O[N+](=O)[O-] (nitric acid) ⇌ CS(=O)(=O)c1cnc(C(F)(F)F)nc1[N+](=O)[O-] + O (water): -85, -78
CCCC(=O)c1cccc(C2CC2)c1 + [H][H] (hydrogen) ⇌ CCCC(=O)c1cccc(CCC)c1: -149, -119
CCCC(=O)c1cccc(C2CC2)c1 + ClCl (chlorine) ⇌ CCCC(=O)c1cc(C2CC2)ccc1Cl + Cl (hydrogen chloride): -105, -103
CCCC(=O)c1cccc(C2CC2)c1 + C (methane) ⇌ CC (ethane) + CCC(=O)c1cccc(C2CC2)c1: 10, 5
CCCC(=O)c1cccc(C2CC2)c1 + CN (methylamine) ⇌ CCCC(=NC)c1cccc(C2CC2)c1 + O (water): 9, 14